Calculated isomers (isolated molecules, 298.15 K, from a machine-learned potential, ±1 kJ/mol):

**C9H13BrClF2NO**

isomer: enthalpy above the lowest of these (kJ/mol)
C[C@@H](N)[C@@]12O[C@@H]1C[C@H](C(F)F)C[C@@]2(Cl)Br: 0.0
C[C@@H](N)[C@@]12O[C@@H]1C[C@@H](C(F)F)C[C@@]2(Cl)Br: 6.9
C[C@@H](N)[C@@]12O[C@H]1C[C@@H](C(F)F)C[C@@]2(Cl)Br: 188.3
C[C@@H](N)[C@@]12O[C@H]1C[C@H](C(F)F)C[C@@]2(Cl)Br: 196.7

**C7H11NO4**

NC(=O)[C@@H]1CCC[C@H](C(=O)O)O1: 0.0
NC(=O)[C@@H]1CCC[C@@H](C(=O)O)O1: 3.5

**C13H19P**

CC(C)c1cccc(/C=C/P(C)C)c1: 0.0
CC(C)c1cccc(/C=C\P(C)C)c1: 6.5

**C12H14O2**

C=CO[C@@H](O)/C=C/Cc1ccccc1: 0.0
C=CO[C@@H](O)/C=C\Cc1ccccc1: 5.3

**C10H14F3N3**

C#C[C@@H]1NC[C@@]2(C(F)(F)F)NCCC[C@@]12N: 0.0
C#C[C@@H]1NC[C@]2(C(F)(F)F)NCCC[C@]12N: 18.2
C#C[C@@H]1NC[C@]2(C(F)(F)F)NCCC[C@@]12N: 36.9
C#C[C@@H]1NC[C@@]2(C(F)(F)F)NCCC[C@]12N: 41.3

**C3H7BO3**

C/C(O)=C/B(O)O: 0.0
C/C(O)=C\B(O)O: 20.4

**C11H12N2O2**

CO/C(CC#N)=N/COc1ccccc1: 0.0
CO/C(CC#N)=N\COc1ccccc1: 22.0

**C16H24N2O2**

CC(=O)N[C@@H]1CCC[C@@H]2C[C@]2(CCCc2ncco2)C1: 0.0
CC(=O)N[C@@H]1CCC[C@H]2C[C@@]2(CCCc2ncco2)C1: 10.6
CC(=O)N[C@@H]1CCC[C@H]2C[C@]2(CCCc2ncco2)C1: 51.9
CC(=O)N[C@@H]1CCC[C@@H]2C[C@@]2(CCCc2ncco2)C1: 65.5